## Geometry (computed, isolated molecules, Å, at the energy minimum)

### N#CC[C@H]1CC[C@H](O)C1, C7H11NO

20
C7H11NO
C -1.0819 -0.4264 -0.2588
C -1.1035 0.9546 -0.8846
O -1.7608 1.8086 0.0505
H -0.4522 0.1662 1.6971
H 0.5388 2.3741 -1.0725
C 1.1982 -2.3752 0.1791
H -0.2153 -2.2739 1.7020
C 1.0490 0.6553 0.2198
C -0.0040 -0.3029 0.8222
C 0.3787 1.2979 -1.0120
H -1.7228 2.7057 -0.2859
H -0.7796 -1.1546 -1.0154
H 1.9458 0.1112 -0.0770
H -1.6243 0.9760 -1.8442
H 1.3505 1.4013 0.9521
H 1.3190 -1.4952 2.0593
C 0.5697 -1.6448 1.2814
N 1.6833 -2.9208 -0.7178
H 0.7669 0.8565 -1.9305
H -2.0553 -0.7137 0.1351

Rotational constants (GHz): 3.376, 1.018, 0.978

### N#CC[C@H]1CC[C@@H](O)C1, C7H11NO

20
C7H11NO
H -0.0259 -1.9062 -1.2724
C 0.7068 -0.5559 0.2688
H -1.7195 1.7577 -1.3309
H -2.0909 -1.3665 0.3040
C -1.7345 -0.3377 0.2219
O -0.9036 1.2608 -1.4174
H -0.4211 0.9491 1.3581
C 1.7970 0.5192 0.2199
H 1.1464 -1.4615 0.6858
H -1.8520 -0.5010 -1.9650
C 0.1444 -0.8380 -1.1409
H 2.6389 0.1852 -0.3869
H -2.5696 0.3216 0.4597
C -1.1920 -0.1181 -1.1837
H -0.5762 -0.6488 2.0582
N 2.6691 1.0818 2.6248
H 1.3932 1.4236 -0.2359
C 2.2967 0.8453 1.5560
C -0.5109 -0.1097 1.1160
H 0.8039 -0.5010 -1.9399

Rotational constants (GHz): 3.260, 1.008, 0.957

### O=C=C(S)CC(=O)O, C4H4O3S

12
C4H4O3S
C 0.6227 0.8603 0.5489
S -0.5359 2.0608 1.1074
C 1.7890 1.3505 0.1737
H 1.1785 -1.1951 0.2394
C -0.7375 -0.8881 -0.6006
O -1.1323 -2.1744 -0.5465
H -1.2570 2.1456 -0.0216
O 2.8187 1.7913 -0.1264
O -1.1662 -0.1024 -1.4018
H -0.0948 -0.9598 1.4162
H -1.7794 -2.2930 -1.2531
C 0.2944 -0.5959 0.4644

Rotational constants (GHz): 2.552, 1.100, 0.893

### N#Cc1ccc(/C=C\[C@H](C=O)C2CCC2)cc1, C15H15NO

32
C15H15NO
C 3.1792 0.5681 -2.2066
H -2.8074 -0.3153 1.7567
H -2.8343 0.5917 -0.6307
H 0.8244 2.9356 -1.6541
N 5.7317 0.3242 -2.5866
H -1.4746 1.7206 2.3353
C -0.9579 -0.0674 3.6411
C -1.7879 0.3131 -0.7018
H 0.3651 -1.3018 -2.0371
O -2.8441 -2.6773 0.4086
H -0.2590 -1.8121 2.5177
H -0.0551 -0.0201 4.2445
C -0.9870 0.7484 2.3292
H 2.7968 -1.5368 -2.3806
H -1.8753 -2.1005 3.1903
C -1.7266 -0.4356 1.6674
H -1.8175 0.1619 4.2685
C -1.0153 1.0136 -1.5422
C 1.2565 1.9563 -1.8078
C -1.3638 -0.7814 0.2371
C -1.2018 -1.3418 2.8026
H -1.4729 1.8399 -2.0745
C 0.4267 0.8301 -1.7790
C 4.5910 0.4331 -2.4180
C 2.6210 1.8331 -2.0110
H 0.0149 0.8566 1.9098
C 0.9976 -0.4264 -2.0007
H -1.6601 -2.4535 -1.1973
C 2.3623 -0.5629 -2.2092
H -0.2805 -0.9212 0.1617
C -2.0038 -2.0781 -0.2146
H 3.2576 2.7057 -2.0188

Rotational constants (GHz): 0.808, 0.224, 0.214

### Sc1ncc(C2CC2)cn1, C7H8N2S

18
C7H8N2S
N 1.3369 1.4558 1.1054
C 0.1169 -0.1851 -0.1456
H -2.9715 -0.1760 -1.7312
H -2.2390 -0.3815 1.2791
C -1.1513 -0.7854 -0.6094
H 1.3966 -1.5737 -1.1789
H 4.7215 0.7148 0.5886
C -2.3516 0.0847 -0.8877
N 2.5172 -0.2053 -0.1330
H -1.0226 -1.6380 -1.2616
H -0.7095 1.4164 1.0508
C -2.3537 -0.8246 0.3008
C 0.1884 0.9262 0.6922
S 3.9402 1.5848 1.2362
H -2.2367 1.1446 -0.7158
C 2.4463 0.8569 0.6679
H -2.9754 -1.7056 0.2691
C 1.3474 -0.7091 -0.5269

Rotational constants (GHz): 4.209, 0.570, 0.522